Isomers, calculated (isolated molecules, 298.15 K):

**C4H7FO2S (±0.8 kJ/mol)**

isomer	relative enthalpy (kJ/mol)
CS(=O)(=O)/C=C/CF	0
CS(=O)(=O)/C=C\CF	10

**C10H12FNO (±1 kJ/mol)**

isomer	relative enthalpy (kJ/mol)
C#CNC(=O)[C@@H]1CC[C@H]2[C@@H]1C[C@@H]2F	0
C#CNC(=O)[C@@H]1CC[C@H]2[C@@H]1C[C@H]2F	0
C#CNC(=O)[C@@H]1CC[C@@H]2[C@H]1C[C@H]2F	2
C#CNC(=O)[C@@H]1CC[C@@H]2[C@@H]1C[C@H]2F	82

**C12H21ClOS2Si (±1.1 kJ/mol)**

isomer	relative enthalpy (kJ/mol)
C[Si](C)(C)[C@@H]1C[C@@H](Cl)[C@@H]2CCS[C@@H]2S[C@H]1C=O	0
C[Si](C)(C)[C@@H]1C[C@@H](Cl)[C@@H]2CCS[C@@H]2S[C@@H]1C=O	13
C[Si](C)(C)[C@@H]1C[C@H](Cl)[C@@H]2CCS[C@H]2S[C@@H]1C=O	18
C[Si](C)(C)[C@@H]1C[C@H](Cl)[C@@H]2CCS[C@@H]2S[C@H]1C=O	21

**C13H17N (±1 kJ/mol)**

isomer	relative enthalpy (kJ/mol)
c1ccc2c(c1)NC[C@@H]1CCCC[C@@H]21	0
c1ccc2c(c1)NC[C@@H]1CCCC[C@H]21	2

**C12H20F2N2O4S (±1.3 kJ/mol)**

isomer	relative enthalpy (kJ/mol)
CC(=O)N[C@@]12CCC[C@@H]1C[C@H](C(F)F)OC[C@H]2S(N)(=O)=O	0
CC(=O)N[C@@]12CCC[C@@H]1C[C@@H](C(F)F)OC[C@H]2S(N)(=O)=O	3
CC(=O)N[C@@]12CCC[C@@H]1C[C@H](C(F)F)OC[C@@H]2S(N)(=O)=O	5
CC(=O)N[C@@]12CCC[C@@H]1C[C@@H](C(F)F)OC[C@@H]2S(N)(=O)=O	10

**C6H15N3O2S (±2 kJ/mol)**

isomer	relative enthalpy (kJ/mol)
NS(=O)(=O)CN[C@@H]1CCCNC1	0
CS(=O)(=O)N1CCN(CN)CC1	25
NN[C@@H]1CCCC[C@H]1S(N)(=O)=O	29
CN(C)[C@@H](N)C(=O)NC[S@](C)=O	32
CS(=O)(=O)[C@@H]1C[C@H](NN)C[C@H]1N	76

**C8H6N2O (±2 kJ/mol)**

isomer	relative enthalpy (kJ/mol)
N#Cc1ccc(C(N)=O)cc1	0
O=Cc1ccc2[nH]cnc2c1	21
N#Cc1ccc(/C=N/O)cc1	205
C#Cc1ncc(C(C)=O)cn1	238
C#Cc1ccc(C(C)=O)nn1	314
CC#Cc1cc(CC#N)on1	357

**C10H15N5O5S (±4 kJ/mol)**

isomer	relative enthalpy (kJ/mol)
CC(=O)n1nnnc1NS(=O)(=O)[C@@H]1C[C@@H](C)C[C@H]1C(=O)O	0
C=CN(C(=O)CC)S(=O)(=O)c1nc([N+](=O)[O-])n(C(C)C)n1	382